# Calculated enthalpies of isomers (gas phase, 298.15 K)

## C6H12ClNO2S (±0.5 kcal/mol)

isomer: enthalpy above the lowest of these (kcal/mol)
CS(=O)(=O)N1CCC(Cl)CC1: 0.6
CS(=O)(=O)[C@@H]1CCC[C@@H](Cl)N1: 0.0
CN(CCCl)C(=O)C[S@@](C)=O: 13.6
CS(=O)(=O)C1CCN(Cl)CC1: 28.4
CC(=O)NCC[C@@H](Cl)[S@](C)=O: 4.6

## C10H19NO3S2 (±0.3 kcal/mol)

CN[C@@H]1CS[C@@H]2CCO[C@@H](S(C)(=O)=O)[C@@H]2C1: 0.1
CN[C@@H]1CS[C@H]2CCO[C@H](S(C)(=O)=O)[C@@H]2C1: 0.0
CN[C@@H]1CS[C@H]2CCO[C@@H](S(C)(=O)=O)[C@H]2C1: 1.7
CN[C@@H]1CS[C@@H]2CCO[C@H](S(C)(=O)=O)[C@@H]2C1: 1.6

## C8H12O2S (±0.2 kcal/mol)

C=CO[C@@H](/C=C\C(C)=O)SC: 1.4
C=CO[C@@H](/C=C/C(C)=O)SC: 0.0

## C9H14N4O (±0.2 kcal/mol)

C1C[C@@H]2[C@@H](CCc3nnno3)C[C@@H]2N1: 0.0
C1C[C@@H]2[C@H](CCc3nnno3)C[C@@H]2N1: 1.3

## C8H16O5S2 (±0.2 kcal/mol)

CCO[C@@]1(CO)O[C@@H](S(C)(=O)=O)CCS1: 2.7
CCO[C@@]1(CO)O[C@H](S(C)(=O)=O)CCS1: 0.0

## C13H18O2 (±0.2 kcal/mol)

C=C[C@@H](COC)C[C@H](C=C)c1ccco1: 0.0
C=C[C@@H](COC)C[C@@H](C=C)c1ccco1: 0.1

## C7H13BN2O4 (±0.2 kcal/mol)

N[C@@H]1CN(B(O)O)[C@H]2OCC[C@@]12C=O: 0.0
N[C@@H]1CN(B(O)O)[C@H]2OCC[C@]12C=O: 17.1
N[C@@H]1CN(B(O)O)[C@@H]2OCC[C@]12C=O: 1.1
N[C@@H]1CN(B(O)O)[C@@H]2OCC[C@@]12C=O: 16.5

## C6H9NO3 (±0.5 kcal/mol)

CO/C=N/C(=O)C[C@@H]1CO1: 45.1
CC(=O)CCC(=O)/N=C\O: 0.0
COC/C=N\C(=O)CC=O: 38.4
CCC(=O)/N=C/OC(C)=O: 3.0